# Enthalpies of isomers of C6H8F3NO3, calculated (gas phase, 298.15 K, ±1 kJ/mol)

isomer,ΔH relative to the lowest isomer listed (kJ/mol)
CC(=O)N[C@@H](O)/C=C\OC(F)(F)F,5
CC(=O)N[C@@H](O)/C=C/OC(F)(F)F,0